Computed geometry (isolated molecules, Å, at the energy minimum):

**O=[N+]([O-])c1ccc(Br)nc1, C5H3BrN2O2**

13
C5H3BrN2O2
C -1.12 0.53 1.44
C -0.04 -0.34 1.61
N -1.49 1.07 0.30
C 0.33 -0.09 -0.71
O 0.71 0.12 -2.97
C -0.76 0.77 -0.78
C 0.71 -0.65 0.50
O 2.05 -1.13 -1.81
H -1.05 1.21 -1.72
H 1.56 -1.31 0.54
Br -2.17 0.96 2.95
H 0.19 -0.74 2.59
N 1.09 -0.39 -1.92

Rotational constants (GHz): 4.072, 0.389, 0.355

**CC(C)(C)Cc1ccnc2nccnc12, C12H15N3**

30
C12H15N3
H -2.09 2.90 2.08
H -0.36 -3.18 -1.44
C 1.35 1.38 2.13
C 0.21 -2.25 -1.39
H -0.66 1.09 -1.38
N 2.60 0.87 2.17
H -2.18 -2.10 -0.09
C -1.59 -1.18 -0.05
H -2.27 -0.34 0.05
H 2.64 -0.54 -0.89
H 4.01 -0.18 1.14
C 0.94 0.50 -0.12
H 0.67 0.29 -2.21
H -0.98 -1.22 0.85
C -0.26 2.58 3.20
H -0.59 3.12 4.07
C -1.64 -1.05 -2.54
C 0.49 1.23 1.01
C 3.00 0.22 1.10
C 0.05 0.27 -1.31
H -2.34 -0.22 -2.49
N -0.76 1.79 1.00
C -1.11 2.44 2.08
H 0.86 -2.31 -0.52
C 2.22 0.01 -0.05
N 0.95 2.07 3.24
H -2.21 -1.98 -2.60
H 0.84 -2.19 -2.28
C -0.73 -1.06 -1.30
H -1.05 -0.95 -3.45

Rotational constants (GHz): 1.078, 0.466, 0.360